## Spiral of single atoms of Cl and Na, Na14Cl14, computed

Start (Å):
Na (-2.76, -0.20, 0.07); Cl (-2.01, -2.70, 0.02); Na (0.20, -4.02, 0.01); Cl (2.98, -3.46, 0.04); Na (4.76, -1.62, -0.10); Cl (5.55, 1.11, 0.03); Na (4.58, 3.70, -0.08); Cl (2.58, 5.68, 0.01); Na (0.05, 6.65, 0.01); Cl (-2.61, 6.50, -0.10); Na (-5.19, 5.30, 0.06); Cl (-6.95, 3.10, -0.02); Na (-7.92, 0.67, -0.11); Cl (-8.10, -2.14, -0.10); Na (-7.22, -4.78, 0.01); Cl (-5.46, -7.03, -0.07); Na (-2.91, -8.53, -0.03); Cl (-0.39, -9.23, -0.00); Na (2.34, -9.37, -0.05); Cl (5.07, -8.54, -0.03); Na (7.22, -6.99, 0.06); Cl (9.11, -4.91, 0.02); Na (10.35, -2.37, -0.11); Cl (10.64, 0.35, 0.02); Na (10.48, 3.19, 0.02); Cl (9.40, 5.82, 0.04); Na (7.95, 8.03, -0.00); Cl (6.04, 10.12, 0.03)

Relaxed: Na14Cl14
Energy released: 8.9 eV, ±2%

Relaxed positions (Å):
Na -2.25 -1.03 2.44
Cl -1.93 -3.11 0.89
Na 0.39 -4.25 0.58
Cl 2.93 -4.32 -0.00
Na 4.55 -2.27 -0.08
Cl 5.47 0.16 -0.34
Na 4.17 2.36 0.20
Cl 2.18 3.96 0.71
Na 0.09 5.49 -0.43
Cl -1.71 4.47 1.15
Na 0.27 3.28 2.37
Cl -0.97 1.13 3.06
Na -2.99 2.28 1.67
Cl -4.25 0.07 1.17
Na -4.24 -2.04 -0.35
Cl -4.75 -4.11 -1.68
Na -2.74 -5.29 -0.75
Cl -0.39 -6.38 -0.64
Na 2.12 -6.84 -1.14
Cl 4.41 -7.85 -1.09
Na 5.41 -5.74 -0.18
Cl 6.79 -3.55 0.03
Na 7.95 -1.30 -0.57
Cl 9.20 0.53 -1.73
Na 7.21 2.05 -1.65
Cl 5.64 4.04 -1.11
Na 3.62 5.67 -1.03
Cl 1.60 6.92 -1.84

---

## Spring of single atoms of Al, Al24

Start (Å):
Al (2.26, 1.61, 0.38); Al (0.74, 2.63, 0.75); Al (-0.96, 2.56, 1.14); Al (-2.38, 1.42, 1.52); Al (-2.66, -0.25, 1.80); Al (-1.98, -1.79, 2.22); Al (-0.49, -2.67, 2.55); Al (1.17, -2.47, 3.00); Al (2.42, -1.22, 3.35); Al (2.84, 0.53, 3.81); Al (2.01, 1.95, 4.01); Al (0.20, 2.67, 4.52); Al (-1.50, 2.25, 4.75); Al (-2.60, 1.09, 5.25); Al (-2.55, -0.75, 5.53); Al (-1.64, -2.05, 5.96); Al (-0.08, -2.83, 6.29); Al (1.55, -2.16, 6.64); Al (2.62, -0.92, 6.99); Al (2.62, 0.99, 7.42); Al (1.42, 2.25, 7.72); Al (-0.27, 2.64, 8.22); Al (-1.73, 2.14, 8.46); Al (-2.65, 0.61, 8.87)

Relaxed: Al24
Energy released: 11282 kJ/mol, ±2%